# Computed isomers (gas phase, 298.15 K)

## C7H12N2O4 (±0.2 kcal/mol)

isomer,enthalpy above the lowest of these (kcal/mol)
CC(=O)N[C@H]1COCC[C@@H]1[N+](=O)[O-],0.0
CC(=O)N[C@H]1COCC[C@H]1[N+](=O)[O-],0.6

## C8H11NO (±0.2 kcal/mol)

isomer,enthalpy above the lowest of these (kcal/mol)
C=C(C)/C=C/[C@H](O)CC#N,0.0
C=C(C)/C=C\[C@H](O)CC#N,3.7

## C7H10F2O3S (±0.6 kcal/mol)

isomer,enthalpy above the lowest of these (kcal/mol)
CS(=O)(=O)[C@H]1CC[C@H](C(F)F)C1=O,0.0
C=C[C@H](OC(=O)CC(F)F)[S@](C)=O,23.8
C=C[C@H](OC(=O)C[S@@](C)=O)C(F)F,24.7
O=CC1(S(=O)(=O)CC(F)F)CCC1,29.5
C=C(CO/C=C/S(C)(=O)=O)C(F)F,40.1

## C12H16N8OS3 (±0.3 kcal/mol)

isomer,enthalpy above the lowest of these (kcal/mol)
NNc1nsc(C=O)c1/N=N/c1nc(CCCC2SCCS2)n[nH]1,0.0
NNc1nsc(C=O)c1/N=N\c1nc(CCCC2SCCS2)n[nH]1,10.3

## C4H6O2S (±0.17 kcal/mol)

isomer,enthalpy above the lowest of these (kcal/mol)
O=C(O)/C=C/CS,0.0
O=C(O)/C=C\CS,0.9

## C7H9NO (±0.4 kcal/mol)

isomer,enthalpy above the lowest of these (kcal/mol)
CC#C[C@H]1CCC(=O)N1,0.0
C#C[C@H]1C(=O)N[C@@H]1CC,20.3
C#C[C@H]1NC(=O)[C@@H]1CC,21.3

## C16H38OSi3 (±0.3 kcal/mol)

isomer,enthalpy above the lowest of these (kcal/mol)
COC[Si](C)(C)[C@H]1CCC[C@@H]([Si](C)(C)C[Si](C)(C)C)C1,0.0
COC[Si](C)(C)[C@H]1CCC[C@H]([Si](C)(C)C[Si](C)(C)C)C1,2.6

## C5H12N2 (±0.17 kcal/mol)

isomer,enthalpy above the lowest of these (kcal/mol)
N[C@H]1CC[C@@H](N)C1,0.0
N[C@H]1CC[C@H](N)C1,0.4